# Conformers of COC[Si@](C)(C/C=N/O)[C@@]12CC[C@H](C(C)(C)C)C[C@H]1CCN2 (computed, gas phase, atoms numbered as in the SMILES, hydrogens last, ±0.1 kcal/mol)

| conformer | shape | relative energy (kcal/mol) |
| --- | --- | --- |
| 1 | C1-O2-C3-Si4 -178°; O2-C3-Si4-C5 157°; C3-Si4-C6-C7 50°; Si4-C6-C7-N8 102°; C7-N8-O9-H34 -178° | 0.00 |
| 2 | C1-O2-C3-Si4 175°; O2-C3-Si4-C5 -58°; C3-Si4-C6-C7 59°; Si4-C6-C7-N8 -105°; C7-N8-O9-H34 178°; hydrogen bond N22-H···O2 2.08 Å | 0.10 |
| 3 | C1-O2-C3-Si4 180°; O2-C3-Si4-C5 58°; C3-Si4-C6-C7 -32°; Si4-C6-C7-N8 -102°; C7-N8-O9-H34 178°; Si4 on C10 axial; N22 on C10 equatorial; C14 on C13 axial; C20 on C19 equatorial; hydrogen bond N22-H···N8 2.28 Å | 0.49 |
| 4 | C1-O2-C3-Si4 179°; O2-C3-Si4-C5 -56°; C3-Si4-C6-C7 -39°; Si4-C6-C7-N8 -117°; C7-N8-O9-H34 179° | 1.27 |
| 5 | C1-O2-C3-Si4 176°; O2-C3-Si4-C5 -61°; C3-Si4-C6-C7 61°; Si4-C6-C7-N8 -2°; C7-N8-O9-H34 -178°; hydrogen bond N22-H···O2 2.05 Å | 1.98 |